Conformers, calculated (isolated molecules, atoms numbered as in the SMILES, hydrogens last, machine-learned potential, ±0.004 eV)

NCCSSCCF

conformer	shape	ΔE (eV)
1	H9-N1-C2-C3 179°; N1-C2-C3-S4 62°; C2-C3-S4-S5 68°; C3-S4-S5-C6 -94°; S4-S5-C6-C7 -70°	0.000
2	H9-N1-C2-C3 60°; N1-C2-C3-S4 -179°; C2-C3-S4-S5 69°; C3-S4-S5-C6 95°; S4-S5-C6-C7 -57°	0.041
3	H9-N1-C2-C3 -178°; N1-C2-C3-S4 62°; C2-C3-S4-S5 67°; C3-S4-S5-C6 -94°; S4-S5-C6-C7 -68°	0.045
4	H9-N1-C2-C3 73°; N1-C2-C3-S4 -178°; C2-C3-S4-S5 72°; C3-S4-S5-C6 87°; S4-S5-C6-C7 69°	0.076
5	H9-N1-C2-C3 -58°; N1-C2-C3-S4 178°; C2-C3-S4-S5 66°; C3-S4-S5-C6 -95°; S4-S5-C6-C7 -70°	0.076

CC(=O)OCBCF

conformer	shape	ΔE (eV)
1	C1-C2-O4-C5 -180°; C2-O4-C5-B6 -177°; O4-C5-B6-C7 1°; C5-B6-C7-F8 179°	0.000
2	C1-C2-O4-C5 178°; C2-O4-C5-B6 172°; O4-C5-B6-C7 177°; C5-B6-C7-F8 -1°	0.008

C=CO[C@@H](/C=C/Cl)CC#N

conformer	shape	ΔE (eV)
1	C1-C2-O3-C4 -8°; C2-O3-C4-C5 83°; O3-C4-C5-C6 4°; O3-C4-C8-C9 177°	0.000
2	C1-C2-O3-C4 1°; C2-O3-C4-C5 77°; O3-C4-C5-C6 -131°; O3-C4-C8-C9 -65°	0.029
3	C1-C2-O3-C4 -7°; C2-O3-C4-C5 80°; O3-C4-C5-C6 13°; O3-C4-C8-C9 -62°	0.033
4	C1-C2-O3-C4 -2°; C2-O3-C4-C5 160°; O3-C4-C5-C6 -123°; O3-C4-C8-C9 -64°	0.047
5	C1-C2-O3-C4 -2°; C2-O3-C4-C5 160°; O3-C4-C5-C6 4°; O3-C4-C8-C9 -61°	0.053

C=CO[C@@H](/C=C\Cl)CC#N

conformer	shape	ΔE (eV)
1	C1-C2-O3-C4 1°; C2-O3-C4-C5 74°; O3-C4-C5-C6 -143°; O3-C4-C8-C9 -65°	0.000
2	C1-C2-O3-C4 0°; C2-O3-C4-C5 76°; O3-C4-C5-C6 -136°; O3-C4-C8-C9 177°	0.009
3	C1-C2-O3-C4 -2°; C2-O3-C4-C5 77°; O3-C4-C5-C6 -143°; O3-C4-C8-C9 62°	0.015
4	C1-C2-O3-C4 -2°; C2-O3-C4-C5 160°; O3-C4-C5-C6 -154°; O3-C4-C8-C9 -64°	0.042
5	C1-C2-O3-C4 -167°; C2-O3-C4-C5 69°; O3-C4-C5-C6 -127°; O3-C4-C8-C9 -66°	0.076

C[S@@](=O)[C@@H]1N[C@H]1[S@@](C)=O

conformer	shape	ΔE (eV)
1	C1-S2-C4-N5 -57°; N5-C6-S7-C8 -85°; hydrogen bond N5-H···O9 2.21 Å	0.000
2	C1-S2-C4-N5 -84°; N5-C6-S7-C8 160°; hydrogen bond N5-H···O3 2.27 Å	0.103

C[S@](=O)[C@@H]1N[C@@H]1[S@@](C)=O

conformer	shape	ΔE (eV)
1	C1-S2-C4-N5 -101°; N5-C6-S7-C8 -146°	0.000
2	C1-S2-C4-N5 -72°; N5-C6-S7-C8 72°	0.085